Geometry (computed, isolated molecules, Å, at the energy minimum):

17
C4H8O5
H -0.3033 -1.1373 0.6697
O -1.9064 0.0264 1.1880
C -2.3326 0.2834 -0.1468
H -1.8636 1.2043 -0.4933
H -1.1845 -0.6352 -1.3782
O 2.9206 -0.2542 -1.1621
C 1.6340 -0.0497 -0.8477
H -0.3766 -0.4959 2.3436
O 0.2025 0.8508 0.8881
H 2.1092 1.4325 0.5870
H 1.9670 -0.1907 1.2451
C 1.5109 0.5233 0.5502
H -3.4076 0.3999 -0.0665
H 2.9408 -0.6184 -2.0562
O 0.7269 -0.2944 -1.6005
C -0.5699 -0.2774 1.2929
O -2.0675 -0.7675 -1.0135
SMILES: O=C(O)COCOCO

26
C10H12O4
H 1.0121 1.5540 0.3979
H 2.4810 2.6582 -1.2650
C 0.0235 -1.4273 3.5898
O 0.5058 -1.4993 1.2376
C 1.5715 2.1711 -1.5868
C -0.7651 0.9092 -2.4079
C 0.0601 1.5178 -3.3442
C -0.4304 0.9261 -1.0533
O -1.3083 -1.1859 -0.1906
O 0.2260 -0.1056 3.4594
H -2.3534 0.5221 -0.1904
H -0.1838 -2.8241 -0.1930
C 1.2302 2.1521 -2.9335
H -1.6729 0.4114 -2.7235
C -0.2140 -2.1220 2.2739
O -0.0195 -1.9877 4.6525
H -0.2069 1.5017 -4.3915
C -0.0437 -1.7542 -0.0300
H -1.0057 0.5114 0.9629
H 0.6766 -1.3441 -0.7370
C -1.3124 0.2398 -0.0486
H 1.8715 2.6280 -3.6617
H 0.0762 -3.1668 2.3933
C 0.7438 1.5564 -0.6510
H -1.2907 -2.0767 2.0831
H 0.3285 0.2343 4.3575
SMILES: O=C(O)COCOCc1ccccc1

19
C4H9BO5
H 1.6238 0.6317 -1.6751
C -2.3089 -0.6501 0.0440
H 4.0533 -0.2828 0.9569
H -0.6799 0.9145 -2.2776
H -2.9485 -1.5244 -0.0840
H 0.9421 -0.8518 -1.0237
H -0.4563 -1.5250 0.9023
O 1.9479 0.6979 1.6313
H -1.7205 1.5913 -0.9737
O -1.5567 -0.6010 2.3173
B 2.2605 0.1959 0.4117
H -2.9312 0.2063 0.3166
O -1.6520 -0.4493 -1.1901
H 1.0453 1.0276 1.6565
O 0.0472 0.9049 -0.3539
C 1.2107 0.1782 -0.7688
O 3.4930 -0.3249 0.1791
C -1.0197 0.8003 -1.2480
C -1.3503 -0.9393 1.1790
SMILES: O=CCOCOCB(O)O

18
C5H7F3O3
H -1.5109 0.2570 0.1778
C -0.8396 0.3302 1.0319
H -0.7007 1.3809 1.2697
O 0.2229 -0.7240 -1.5087
C 0.9752 1.5961 -1.7163
H -0.4089 -1.9419 -0.0681
F -2.6765 0.2045 2.4684
C 0.4047 -1.2358 -0.2188
F -1.6656 -1.6520 2.0263
C -1.4792 -0.3399 2.2268
H 1.3730 -1.7316 -0.1336
H 1.7945 2.2556 -2.0594
O -0.0355 2.0500 -1.2481
C 1.2551 0.1276 -1.9243
F -0.7434 -0.2104 3.3300
H 2.2033 -0.1052 -1.4246
H 1.4100 -0.0210 -2.9964
O 0.4217 -0.2399 0.7673
SMILES: O=CCOCOCC(F)(F)F

18
C5H9ClO3
H 1.4344 1.7400 -0.8794
C 2.0161 -0.7169 -0.4375
O -0.3131 0.9346 -0.3817
H 3.0098 -1.1245 -0.2294
C -1.1696 0.6762 0.7215
H -2.2018 -0.8294 -0.3920
O 1.7349 0.2648 0.5192
H -3.0674 -0.2468 1.0447
H -0.6898 -0.0234 1.4077
H 2.0462 -0.3005 -1.4522
H -1.3902 1.6136 1.2399
O 0.1447 -2.0577 0.3001
H 0.9260 2.0614 0.8145
C 0.9602 1.3237 0.0113
Cl -3.3775 1.1644 -0.8031
C 1.0652 -1.8883 -0.4560
C -2.4318 0.0414 0.2127
H 1.3035 -2.6324 -1.2402
SMILES: O=CCOCOCCCl

18
C5H9FO3
C -1.7081 1.6207 -1.2337
H 0.2810 0.3786 2.4293
C 0.6155 -1.5473 0.7281
C -0.4192 1.6832 -0.4578
H -2.4134 0.8401 -0.9050
F -0.2593 -1.3141 -1.4587
O -0.6250 1.0501 0.7915
H 1.1589 -2.2509 1.3646
O -1.9489 2.3528 -2.1600
C 0.5938 -2.0797 -0.6755
H -0.1185 2.7255 -0.3293
H -0.4080 -1.4516 1.0925
H 0.2288 -3.1064 -0.6889
H 1.2497 1.5569 1.4842
H 1.5854 -2.0313 -1.1222
H 0.3425 1.1580 -1.0387
C 0.5692 0.7061 1.4297
O 1.2757 -0.2908 0.7502
SMILES: O=CCOCOCCF